Calculated conformers of COc1ccc(N[C@@H](C(=O)O)[Si](C)(C)C)cc1 (gas phase, atoms numbered as in the SMILES, hydrogens last, ±0.004 eV):

conformer: shape, ΔE (eV)
1: C1-O2-C3-C4 -1°; C5-C6-N7-C8 -24°; C6-N7-C8-C9 86°; N7-C8-C9-O10 -164°; C8-C9-O11-H25 -5°, 0.000
2: C1-O2-C3-C4 -180°; C5-C6-N7-C8 -165°; C6-N7-C8-C9 65°; N7-C8-C9-O10 33°; C8-C9-O11-H25 -176°, 0.028
3: C1-O2-C3-C4 -179°; C5-C6-N7-C8 23°; C6-N7-C8-C9 63°; N7-C8-C9-O10 33°; C8-C9-O11-H25 -177°, 0.040
4: C1-O2-C3-C4 0°; C5-C6-N7-C8 20°; C6-N7-C8-C9 57°; N7-C8-C9-O10 -146°; C8-C9-O11-H25 180°, 0.044
5: C1-O2-C3-C4 179°; C5-C6-N7-C8 63°; C6-N7-C8-C9 73°; N7-C8-C9-O10 27°; C8-C9-O11-H25 -177°, 0.048